## Tautomeric equilibria (calculated, gas phase, 298.15 K, machine-learned potential, ±3 kJ/mol)

tautomer A	tautomer B	ΔH (A to B) (kJ/mol)	ΔG (A to B) (kJ/mol)
COC(=O)c1c[nH]c2cc(N)ccc12	COC(=O)C1C=Nc2cc(N)ccc21	64.2	63.6
COC(=O)c1c[nH]c2cc(N)ccc12	COC(O)=C1C=Nc2cc(N)ccc21	125.2	123.3